Conformers of CC(=O)CCNC(=O)[C@H](N)C1CC1 (computed, gas phase, atoms numbered as in the SMILES, hydrogens last, ±0.1 kcal/mol)

{"conformer": "1", "shape": "C1-C2-C4-C5 170°; C2-C4-C5-N6 -64°; C4-C5-N6-C7 -75°; C5-N6-C7-O8 -6°; N6-C7-C9-N10 23°", "energy_above_the_lowest_kcal_per_mol": 0.00}
{"conformer": "2", "shape": "C1-C2-C4-C5 176°; C2-C4-C5-N6 -65°; C4-C5-N6-C7 -78°; C5-N6-C7-O8 -6°; N6-C7-C9-N10 22°", "energy_above_the_lowest_kcal_per_mol": 0.04}
{"conformer": "3", "shape": "C1-C2-C4-C5 173°; C2-C4-C5-N6 -64°; C4-C5-N6-C7 -77°; C5-N6-C7-O8 -3°; N6-C7-C9-N10 -13°", "energy_above_the_lowest_kcal_per_mol": 1.48}
{"conformer": "4", "shape": "C1-C2-C4-C5 175°; C2-C4-C5-N6 -63°; C4-C5-N6-C7 -81°; C5-N6-C7-O8 -8°; N6-C7-C9-N10 154°", "energy_above_the_lowest_kcal_per_mol": 1.50}